## Acidities (computed, isolated molecules, 298.15 K, ±0.7 kcal/mol)

### CC(C)Cc1ncn[nH]1

ion formed	atom	deprotonation enthalpy (kcal/mol)
CC(C)Cc1ncn[n-]1	N	344.2

### CC(C)N(C(=O)CNN)C1CNC(N)C(F)(S(C)(=O)=O)C1

ion formed	atom	deprotonation enthalpy (kcal/mol)
[CH2-]S(=O)(=O)C1(F)CC(N(C(=O)CNN)C(C)C)CNC1N	C	357.2
CC(C)N(C(=O)[CH-]NN)C1CNC(N)C(F)(S(C)(=O)=O)C1	C	361.1
CC(C)N(C(=O)CNN)C1C[N-]C(N)C(F)(S(C)(=O)=O)C1	N	366.9
CC(C)N(C(=O)CNN)C1CNC([NH-])C(F)(S(C)(=O)=O)C1	N	369.5
CC(C)N(C(=O)CN[NH-])C1CNC(N)C(F)(S(C)(=O)=O)C1	N	372.6
CC(C)N(C(=O)C[N-]N)C1CNC(N)C(F)(S(C)(=O)=O)C1	N	374.5

### CC(C)N(C(=O)Nc1c[nH]cc1[Si](C)(C)C)c1cccnc1

ion formed	atom	deprotonation enthalpy (kcal/mol)
CC(C)N(C(=O)[N-]c1c[nH]cc1[Si](C)(C)C)c1cccnc1	N	345.6
CC(C)N(C(=O)Nc1c[n-]cc1[Si](C)(C)C)c1cccnc1	N	347.3

### CC(C)N(C(=O)c1ncc[nH]1)c1ccncn1

ion formed	atom	deprotonation enthalpy (kcal/mol)
CC(C)N(C(=O)c1ncc[n-]1)c1ccncn1	N	334.9